Distorted molecules: calculated positions (Å) and forces (kJ/mol/Å, ±0.9); atoms in the order of the SMILES, hydrogens last

# O=CN(CS)CCc1ccccc1

Energy above the relaxed shape: 29.0 kJ/mol

atom x y z Fx Fy Fz
O1 2.164 -0.982 -1.789 -102.2 17.3 8.8
C2 0.981 -1.043 -1.449 109.3 -25.7 -8.8
N3 -0.005 -0.240 -1.923 12.3 -63.7 38.3
C4 0.366 0.742 -2.883 24.3 34.8 -149.1
S5 1.208 2.212 -2.197 42.6 -14.8 7.1
C6 -1.330 -0.279 -1.333 -97.1 65.0 -106.4
C7 -1.536 0.657 -0.134 41.8 122.2 -84.4
C8 -0.725 0.241 1.030 -20.3 -127.6 111.6
C9 0.537 0.770 1.288 -45.8 95.8 -78.6
C10 1.309 0.337 2.325 -41.4 -134.0 113.5
C11 0.869 -0.706 3.149 -21.1 -33.4 -2.3
C12 -0.372 -1.300 2.903 -78.2 57.3 -78.7
C13 -1.197 -0.816 1.856 269.2 116.9 27.3
H14 0.646 -1.793 -0.725 -19.1 3.3 5.0
H15 -0.558 1.147 -3.365 79.9 -40.6 28.0
H16 1.063 0.285 -3.665 -105.3 55.2 108.8
H17 2.356 1.564 -1.863 -45.3 17.1 -15.4
H18 -1.571 -1.293 -1.035 18.3 -23.8 6.9
H19 -2.065 -0.025 -2.154 70.2 -16.8 81.7
H20 -2.585 0.697 0.100 -51.6 -26.2 18.5
H21 -1.281 1.705 -0.414 0.7 -65.7 0.1
H22 0.888 1.602 0.684 -4.4 -15.5 -8.2
H23 2.248 0.754 2.554 92.1 59.9 -3.3
H24 1.493 -1.071 3.968 -20.3 17.1 -28.6
H25 -0.781 -2.103 3.496 27.3 -8.4 23.8
H26 -2.129 -1.237 1.658 -135.7 -65.9 -15.9

# C=CO[C@@H](C=C)/C=C\[Si](C)(C)C

Energy above the relaxed shape: 321.5 kJ/mol

atom x y z Fx Fy Fz
C1 -2.430 -2.191 0.781 -176.0 164.9 -95.9
C2 -1.274 -2.711 1.137 -93.2 -201.9 -23.5
O3 -0.149 -2.128 1.513 100.3 233.0 -53.1
C4 -0.113 -0.685 1.222 -72.9 110.6 -10.8
C5 -0.743 0.126 2.348 138.8 150.8 87.2
C6 -1.006 -0.374 3.589 -42.0 -76.6 -327.7
C7 1.330 -0.219 1.129 108.7 -275.9 -82.5
C8 1.901 0.261 -0.021 97.2 116.0 246.8
Si9 1.091 1.000 -1.497 -329.0 -7.5 40.8
C10 -0.334 2.316 -1.064 91.5 -998.6 392.3
C11 2.334 1.817 -2.489 -249.6 344.2 -65.6
C12 0.214 -0.382 -2.448 182.4 -166.3 -141.5
H13 -3.317 -2.770 0.413 127.0 34.9 61.0
H14 -2.538 -1.088 0.737 -16.7 -86.8 9.2
H15 -1.208 -3.790 1.144 36.9 -10.7 17.2
H16 -0.694 -0.370 0.266 104.4 -113.1 127.3
H17 -0.605 1.287 2.184 -71.2 -227.8 24.6
H18 -1.531 0.284 4.217 -16.3 30.2 133.5
H19 -1.074 -1.481 3.585 7.9 84.6 79.3
H20 1.987 -0.771 1.900 -93.4 146.3 -78.9
H21 2.979 0.580 0.158 -106.2 -73.6 -49.6
H22 -0.847 2.555 -1.813 -378.9 230.1 -600.9
H23 -1.130 1.608 -0.380 196.7 190.6 -157.7
H24 0.003 2.993 -0.483 198.4 488.1 371.5
H25 1.801 2.284 -3.381 80.9 -95.6 67.0
H26 2.611 2.733 -1.932 65.8 -70.5 -13.0
H27 3.048 1.131 -2.723 240.6 -118.6 -88.6
H28 1.114 -1.125 -2.864 -221.7 163.7 97.4
H29 -0.533 -1.037 -1.943 64.7 55.7 -12.1
H30 -0.266 0.025 -3.364 25.3 -20.4 46.3